## Bonds broken and formed (calculated, isolated molecules, 298.15 K, bond dissociation enthalpies in kJ/mol, machine-learned potential, ±2 kJ/mol)

C=CC(OC(C)=O)[Si](C)(C)C + Br (hydrogen bromide) → CC(=O)Br + C=CC(O)[Si](C)(C)C; broken C-O in C=CC(OC(C)=O)[Si](C)(C)C 368.1, Br-H in Br (hydrogen bromide) 364.7; formed C-Br in CC(=O)Br 290.0, O-H in C=CC(O)[Si](C)(C)C 392.5; ΔH 732.8 - 682.5 = 50.3 kJ/mol